Bonds broken and formed, calculated (isolated molecules, 298.15 K, bond dissociation enthalpies in kJ/mol, ±2 kJ/mol)

CSCC(=O)NCC(C)=O + ammonia (N) → methylamine (CN) + CSCC(=O)NCC=O: ΔH 80 kJ/mol
  broken: C-C in CSCC(=O)NCC(C)=O 360, N-H in ammonia (N) 449
  formed: C-N in methylamine (CN) 352, C-H in CSCC(=O)NCC=O 377